Conformers, computed (isolated molecules, atoms numbered as in the SMILES, hydrogens last, from a machine-learned potential, ±0.4 kJ/mol):

**COC(=O)c1ccc(C2CC2)o1**

conformer	shape	energy above the lowest (kJ/mol)
1	C1-O2-C3-O4 0°; O2-C3-C5-C6 -179°; C7-C8-C9-C10 -145°	0.00
2	C1-O2-C3-O4 0°; O2-C3-C5-C6 -179°; C7-C8-C9-C10 -16°	3.92
3	C1-O2-C3-O4 0°; O2-C3-C5-C6 180°; C7-C8-C9-C10 35°	5.76
4	C1-O2-C3-O4 0°; O2-C3-C5-C6 0°; C7-C8-C9-C10 34°	5.88

**C/C=N/C(=O)C[N+](=O)[O-]**

conformer	shape	energy above the lowest (kJ/mol)
1	C2-N3-C4-O5 -63°; N3-C4-C6-N7 -42°; C4-C6-N7-O8 -53°	0.00
2	C2-N3-C4-O5 -43°; N3-C4-C6-N7 -176°; C4-C6-N7-O8 -93°	2.41

**C/C=N\C(=O)C[N+](=O)[O-]**

conformer	shape	energy above the lowest (kJ/mol)
1	C2-N3-C4-O5 -75°; N3-C4-C6-N7 -42°; C4-C6-N7-O8 -54°	0.00
2	C2-N3-C4-O5 68°; N3-C4-C6-N7 173°; C4-C6-N7-O8 97°	5.92

**O/N=C(/CS)Oc1ccccc1**

conformer	shape	energy above the lowest (kJ/mol)
1	H13-O1-N2-C3 180°; N2-C3-C4-S5 -115°; C3-C4-S5-H16 -63°; N2-C3-O6-C7 54°; C3-O6-C7-C8 30°	0.00
2	H13-O1-N2-C3 179°; N2-C3-C4-S5 -111°; C3-C4-S5-H16 63°; N2-C3-O6-C7 -149°; C3-O6-C7-C8 -124°	2.32
3	H13-O1-N2-C3 179°; N2-C3-C4-S5 115°; C3-C4-S5-H16 76°; N2-C3-O6-C7 147°; C3-O6-C7-C8 -49°	2.99
4	H13-O1-N2-C3 -1°; N2-C3-C4-S5 -112°; C3-C4-S5-H16 63°; N2-C3-O6-C7 -144°; C3-O6-C7-C8 -126°	3.33
5	H13-O1-N2-C3 -1°; N2-C3-C4-S5 -117°; C3-C4-S5-H16 -78°; N2-C3-O6-C7 -143°; C3-O6-C7-C8 48°	5.26

**O/N=C(\CS)Oc1ccccc1**

conformer	shape	energy above the lowest (kJ/mol)
1	H13-O1-N2-C3 179°; N2-C3-C4-S5 82°; C3-C4-S5-H16 -66°; N2-C3-O6-C7 -8°; C3-O6-C7-C8 -83°	0.00
2	H13-O1-N2-C3 179°; N2-C3-C4-S5 -105°; C3-C4-S5-H16 -65°; N2-C3-O6-C7 8°; C3-O6-C7-C8 78°	2.04
3	H13-O1-N2-C3 -178°; N2-C3-C4-S5 -70°; C3-C4-S5-H16 66°; N2-C3-O6-C7 136°; C3-O6-C7-C8 -38°	9.29
4	H13-O1-N2-C3 -179°; N2-C3-C4-S5 97°; C3-C4-S5-H16 177°; N2-C3-O6-C7 -7°; C3-O6-C7-C8 -83°	11.40
5	H13-O1-N2-C3 180°; N2-C3-C4-S5 -177°; C3-C4-S5-H16 179°; N2-C3-O6-C7 0°; C3-O6-C7-C8 91°	13.82

**COc1ccc([C@H](Cl)CC[S@@](C)=O)cc1**

conformer	shape	energy above the lowest (kJ/mol)
1	C1-O2-C3-C4 0°; C5-C6-C7-Cl8 -129°; C6-C7-C9-C10 -57°; C7-C9-C10-S11 -68°; C9-C10-S11-C12 -60°	0.00
2	C1-O2-C3-C4 0°; C5-C6-C7-Cl8 -125°; C6-C7-C9-C10 -172°; C7-C9-C10-S11 82°; C9-C10-S11-C12 -170°	0.54
3	C1-O2-C3-C4 -179°; C5-C6-C7-Cl8 61°; C6-C7-C9-C10 -56°; C7-C9-C10-S11 -63°; C9-C10-S11-C12 -170°	0.81
4	C1-O2-C3-C4 -179°; C5-C6-C7-Cl8 -122°; C6-C7-C9-C10 -55°; C7-C9-C10-S11 -63°; C9-C10-S11-C12 -171°	1.58
5	C1-O2-C3-C4 1°; C5-C6-C7-Cl8 -118°; C6-C7-C9-C10 -177°; C7-C9-C10-S11 174°; C9-C10-S11-C12 -175°	1.68